Calculated electron affinities of radicals (isolated molecules, 298.15 K, machine-learned potential, ±0.4 kcal/mol)

| radical | anion | electron affinity (kcal/mol) |
| --- | --- | --- |
| COC(C)([O])CO | COC(C)([O-])CO | 66.0 |
| COC(C)(O)C[O] | COC(C)(O)C[O-] | 61.6 |
| CC#CC1CC1[S] | CC#CC1CC1[S-] | 48.8 |